**Reaction energies (calculated, gas phase, 298.15 K, ±0.6 kcal/mol)**

reaction: type | reaction enthalpy (kcal/mol)
- COCC(C)N + methane, C ⇌ ethane, CC + COCCN: exchange of groups with methane | 6.1
- COCC(C)N + methane, C ⇌ ethylamine, CCN + CCOC: exchange of groups with methane | 6.7
- COCC(C)N + chlorine, ClCl ⇌ COCC(N)CCl + hydrogen chloride, Cl: chlorination of a saturated carbon | -28.5
- COCC(C)N + chlorine, ClCl ⇌ COCC(C)(N)Cl + hydrogen chloride, Cl: chlorination of a saturated carbon | -35.8
- COC(=O)c1cnc(F)nc1 + chlorine, ClCl ⇌ COC(=O)c1cnc(F)nc1Cl + hydrogen chloride, Cl: chlorination of the aromatic ring | -25.3
- COC(=O)c1cnc(F)nc1 + chlorine, ClCl ⇌ O=C(OCCl)c1cnc(F)nc1 + hydrogen chloride, Cl: chlorination of a saturated carbon | -25.9
- COC(=O)c1cnc(F)nc1 + methane, C ⇌ methyl formate, COC=O + Cc1cnc(F)nc1: exchange of groups with methane | 8.1
- COC(=O)c1cnc(F)nc1 + nitric acid, O[N+](=O)[O-] ⇌ COC(=O)c1cnc(F)nc1[N+](=O)[O-] + water, O: nitration of the aromatic ring with nitric acid | -20.4